**Conformers, calculated (isolated molecules, atoms numbered as in the SMILES, hydrogens last, machine-learned potential, ±0.1 kcal/mol)**

**CO[C@H](F)COc1csnn1**

conformer,shape,ΔE (kcal/mol)
1,C1-O2-C3-F4 -70°; O2-C3-C5-O6 178°; C3-C5-O6-C7 78°; C5-O6-C7-C8 178°,0.00
2,C1-O2-C3-F4 -73°; O2-C3-C5-O6 -64°; C3-C5-O6-C7 -80°; C5-O6-C7-C8 -175°,0.38
3,C1-O2-C3-F4 -66°; O2-C3-C5-O6 -173°; C3-C5-O6-C7 -176°; C5-O6-C7-C8 178°,0.46
4,C1-O2-C3-F4 -71°; O2-C3-C5-O6 -72°; C3-C5-O6-C7 179°; C5-O6-C7-C8 -179°,0.64
5,C1-O2-C3-F4 -67°; O2-C3-C5-O6 55°; C3-C5-O6-C7 -88°; C5-O6-C7-C8 159°,1.87

18
CO[C@H](F)COc1csnn1 conformer 1, 0.00 kcal/mol
C 0.141 -0.651 3.137
O 0.698 0.185 2.131
C 0.542 -0.314 0.866
F 1.336 -1.439 0.691
C 1.008 0.761 -0.088
O 0.927 0.340 -1.447
C -0.289 0.362 -2.013
C -0.518 0.024 -3.326
S -2.168 0.196 -3.590
N -2.484 0.685 -2.029
N -1.399 0.723 -1.320
H -0.910 -0.852 2.925
H 0.687 -1.591 3.204
H 0.227 -0.110 4.073
H -0.484 -0.637 0.676
H 2.062 0.949 0.095
H 0.427 1.665 0.076
H 0.199 -0.294 -4.061

18
CO[C@H](F)COc1csnn1 conformer 2, 0.38 kcal/mol
C 2.475 -1.064 1.132
O 1.914 -0.312 0.064
C 0.811 -0.901 -0.486
F 1.184 -2.007 -1.244
C 0.159 0.065 -1.449
O -0.328 1.231 -0.790
C -1.504 1.118 -0.156
C -2.151 2.178 0.434
S -3.571 1.571 1.099
N -3.272 0.011 0.599
N -2.149 -0.071 -0.045
H 3.300 -0.479 1.523
H 2.843 -2.026 0.778
H 1.733 -1.223 1.917
H 0.121 -1.272 0.275
H -0.642 -0.444 -1.980
H 0.914 0.418 -2.145
H -1.838 3.205 0.474

18
CO[C@H](F)COc1csnn1 conformer 3, 0.46 kcal/mol
C 2.992 -1.905 -0.491
O 2.112 -1.046 0.222
C 1.015 -0.673 -0.507
F 1.396 0.118 -1.579
C 0.124 0.130 0.402
O -1.082 0.364 -0.320
C -1.986 1.135 0.298
C -3.189 1.498 -0.261
S -3.981 2.452 0.874
N -2.751 2.343 1.993
N -1.772 1.618 1.548
H 3.479 -1.371 -1.305
H 3.735 -2.247 0.221
H 2.447 -2.762 -0.892
H 0.497 -1.532 -0.943
H 0.613 1.069 0.658
H -0.076 -0.430 1.314
H -3.573 1.239 -1.231

18
CO[C@H](F)COc1csnn1 conformer 4, 0.64 kcal/mol
C 0.924 -0.935 2.993
O 0.479 -0.104 1.929
C 1.287 -0.154 0.830
F 2.494 0.482 1.091
C 0.637 0.591 -0.305
O -0.454 -0.216 -0.741
C -1.184 0.292 -1.743
C -2.289 -0.330 -2.275
S -2.865 0.669 -3.498
N -1.680 1.819 -3.272
N -0.872 1.481 -2.316
H 1.866 -0.573 3.399
H 0.156 -0.898 3.758
H 1.046 -1.964 2.647
H 1.537 -1.185 0.560
H 1.354 0.732 -1.112
H 0.289 1.562 0.043
H -2.726 -1.269 -1.987

**CO[C@H](F)Sc1nnn([Si](C)(C)CCCO)n1**

conformer,shape,ΔE (kcal/mol)
1,C1-O2-C3-F4 -84°; O2-C3-S5-C6 -73°; C3-S5-C6-N7 -11°; N8-N9-Si10-C11 -124°; N9-Si10-C13-C14 -85°; hydrogen bond O16-H···N8 2.06 Å,0.00
2,C1-O2-C3-F4 -155°; O2-C3-S5-C6 -167°; C3-S5-C6-N7 177°; N8-N9-Si10-C11 20°; N9-Si10-C13-C14 99°; hydrogen bond O16-H···N17 1.86 Å,1.06
3,C1-O2-C3-F4 -70°; O2-C3-S5-C6 -169°; C3-S5-C6-N7 25°; N8-N9-Si10-C11 20°; N9-Si10-C13-C14 -78°,1.25
4,C1-O2-C3-F4 -157°; O2-C3-S5-C6 -163°; C3-S5-C6-N7 178°; N8-N9-Si10-C11 -121°; N9-Si10-C13-C14 86°; hydrogen bond O16-H···N8 2.06 Å,1.82
5,C1-O2-C3-F4 -85°; O2-C3-S5-C6 -73°; C3-S5-C6-N7 -13°; N8-N9-Si10-C11 -111°; N9-Si10-C13-C14 66°,2.45

**CO[C@H](F)[Si@](C)(CNN)[C@H]1CS[C@H](O)C[C@H]1S**

conformer,shape,ΔE (kcal/mol)
1,C1-O2-C3-F4 -69°; O2-C3-Si5-C6 168°; C3-Si5-C7-N8 68°; Si5-C7-N8-N9 -175°; C7-N8-N9-H28 32°; Si5 on C10 axial; O14 on C13 axial; S17 on C16 equatorial,0.00
2,C1-O2-C3-F4 -68°; O2-C3-Si5-C6 178°; C3-Si5-C7-N8 -64°; Si5-C7-N8-N9 173°; C7-N8-N9-H28 -33°; Si5 on C10 equatorial; O14 on C13 equatorial; S17 on C16 axial,1.85
3,C1-O2-C3-F4 -68°; O2-C3-Si5-C6 -178°; C3-Si5-C7-N8 -167°; Si5-C7-N8-N9 -172°; C7-N8-N9-H28 -83°; Si5 on C10 equatorial; O14 on C13 equatorial; S17 on C16 axial,2.49
4,C1-O2-C3-F4 -70°; O2-C3-Si5-C6 -60°; C3-Si5-C7-N8 87°; Si5-C7-N8-N9 -60°; C7-N8-N9-H28 -80°; Si5 on C10 equatorial; O14 on C13 equatorial; S17 on C16 axial,3.78
5,C1-O2-C3-F4 -70°; O2-C3-Si5-C6 -173°; C3-Si5-C7-N8 65°; Si5-C7-N8-N9 -177°; C7-N8-N9-H28 33°; Si5 on C10 axial; O14 on C13 axial; S17 on C16 equatorial,3.92

**CO[C@H](F)[Si@](C)(CNN)[C@@H]1CS[C@@H](O)C[C@@H]1S**

conformer,shape,ΔE (kcal/mol)
1,C1-O2-C3-F4 -70°; O2-C3-Si5-C6 36°; C3-Si5-C7-N8 160°; Si5-C7-N8-N9 177°; C7-N8-N9-H28 159°; Si5 on C10 axial; O14 on C13 axial; S17 on C16 equatorial,0.00
2,C1-O2-C3-F4 -66°; O2-C3-Si5-C6 -41°; C3-Si5-C7-N8 -40°; Si5-C7-N8-N9 -66°; C7-N8-N9-H28 -94°,3.32
3,C1-O2-C3-F4 -74°; O2-C3-Si5-C6 25°; C3-Si5-C7-N8 49°; Si5-C7-N8-N9 173°; C7-N8-N9-H28 84°,4.04
4,C1-O2-C3-F4 -67°; O2-C3-Si5-C6 -76°; C3-Si5-C7-N8 130°; Si5-C7-N8-N9 81°; C7-N8-N9-H28 -178°; Si5 on C10 axial; O14 on C13 axial; S17 on C16 equatorial,5.67

**CO[C@H](F)[Si@@](C)(CNN)[C@H]1CS[C@H](O)C[C@H]1S**

conformer,shape,ΔE (kcal/mol)
1,C1-O2-C3-F4 -69°; O2-C3-Si5-C6 65°; C3-Si5-C7-N8 42°; Si5-C7-N8-N9 70°; C7-N8-N9-H28 84°; Si5 on C10 equatorial; O14 on C13 equatorial; S17 on C16 axial,0.00
2,C1-O2-C3-F4 -70°; O2-C3-Si5-C6 -70°; C3-Si5-C7-N8 171°; Si5-C7-N8-N9 178°; C7-N8-N9-H28 -85°; Si5 on C10 equatorial; O14 on C13 equatorial; S17 on C16 axial,0.62
3,C1-O2-C3-F4 -68°; O2-C3-Si5-C6 61°; C3-Si5-C7-N8 167°; Si5-C7-N8-N9 174°; C7-N8-N9-H28 31°; Si5 on C10 equatorial; O14 on C13 equatorial; S17 on C16 axial,0.95
4,C1-O2-C3-F4 -69°; O2-C3-Si5-C6 -72°; C3-Si5-C7-N8 -72°; Si5-C7-N8-N9 -75°; C7-N8-N9-H28 -86°; Si5 on C10 equatorial; O14 on C13 equatorial; S17 on C16 axial,2.87
5,C1-O2-C3-F4 -67°; O2-C3-Si5-C6 61°; C3-Si5-C7-N8 54°; Si5-C7-N8-N9 78°; C7-N8-N9-H28 81°,3.87